**Computed conformers (isolated molecules, atoms numbered as in the SMILES, hydrogens last, machine-learned potential, ±0.4 kJ/mol)**

CN(c1ccc2ccccc2c1)[C@@H]1C[C@@H](CCO)C[C@@H]1Cl

conformer: shape, energy above the lowest (kJ/mol)
1: C1-N2-C3-C4 -173°; C1-N2-C13-C14 25°; C14-C15-C16-C17 -71°; C15-C16-C17-O18 -63°; C16-C17-O18-H40 178°, 0.0
2: C1-N2-C3-C4 171°; C1-N2-C13-C14 26°; C14-C15-C16-C17 180°; C15-C16-C17-O18 59°; C16-C17-O18-H40 65°, 1.2
3: C1-N2-C3-C4 171°; C1-N2-C13-C14 29°; C14-C15-C16-C17 -70°; C15-C16-C17-O18 179°; C16-C17-O18-H40 180°, 1.5
4: C1-N2-C3-C4 166°; C1-N2-C13-C14 34°; C14-C15-C16-C17 -61°; C15-C16-C17-O18 -57°; C16-C17-O18-H40 -65°, 3.1
5: C1-N2-C3-C4 166°; C1-N2-C13-C14 37°; C14-C15-C16-C17 -177°; C15-C16-C17-O18 -179°; C16-C17-O18-H40 -61°, 5.6

CN(c1ccc2ccccc2c1)[C@@H]1C[C@H](CCO)C[C@H]1Cl

1: C1-N2-C3-C4 -169°; C1-N2-C13-C14 65°; C14-C15-C16-C17 61°; C15-C16-C17-O18 59°; C16-C17-O18-H40 178°, 0.0
2: C1-N2-C3-C4 -169°; C1-N2-C13-C14 77°; C14-C15-C16-C17 60°; C15-C16-C17-O18 63°; C16-C17-O18-H40 -72°, 2.0
3: C1-N2-C3-C4 89°; C1-N2-C13-C14 -178°; C14-C15-C16-C17 -27°; C15-C16-C17-O18 -66°; C16-C17-O18-H40 92°, 3.1
4: C1-N2-C3-C4 -101°; C1-N2-C13-C14 -61°; C14-C15-C16-C17 63°; C15-C16-C17-O18 58°; C16-C17-O18-H40 62°, 4.0
5: C1-N2-C3-C4 75°; C1-N2-C13-C14 -174°; C14-C15-C16-C17 -179°; C15-C16-C17-O18 -60°; C16-C17-O18-H40 178°, 4.8

C[C@@H](OS(C)(=O)=O)S(C)(=O)=O

1: C1-C2-O3-S4 -117°; C2-O3-S4-C5 -94°; C1-C2-S8-C9 -63°, 0.0
2: C1-C2-O3-S4 -114°; C2-O3-S4-C5 -87°; C1-C2-S8-C9 -63°, 0.1
3: C1-C2-O3-S4 -114°; C2-O3-S4-C5 171°; C1-C2-S8-C9 -180°, 4.7
4: C1-C2-O3-S4 -155°; C2-O3-S4-C5 -125°; C1-C2-S8-C9 128°, 8.4

CCSc1ccc([Si](C)(C)C)cc1C(F)F

1: C1-C2-S3-C4 -64°; C2-S3-C4-C5 99°; C6-C7-Si8-C9 175°; C12-C13-C14-F15 24°, 0.0
2: C1-C2-S3-C4 -64°; C2-S3-C4-C5 98°; C6-C7-Si8-C9 -39°; C12-C13-C14-F15 -96°, 0.5
3: C1-C2-S3-C4 179°; C2-S3-C4-C5 91°; C6-C7-Si8-C9 -2°; C12-C13-C14-F15 18°, 2.4
4: C1-C2-S3-C4 -64°; C2-S3-C4-C5 -71°; C6-C7-Si8-C9 -128°; C12-C13-C14-F15 87°, 2.7
5: C1-C2-S3-C4 170°; C2-S3-C4-C5 21°; C6-C7-Si8-C9 129°; C12-C13-C14-F15 -9°, 3.6

C=C(c1ccc(OC)cc1)C1CC1

1: C1-C2-C3-C4 15°; C5-C6-O7-C8 -179°; C1-C2-C11-C12 -106°, 0.0
2: C1-C2-C3-C4 23°; C5-C6-O7-C8 0°; C1-C2-C11-C12 -107°, 0.7

CO[C@@]1(B(O)O)CCC[C@@H](O)N1

1: C1-O2-C3-B4 -59°; O2-C3-B4-O5 -58°; C3-B4-O5-H16 -177°; C3-B4-O6-H17 177°; C9-C10-O11-H25 85°; O2 on C3 axial; B4 on C3 equatorial; O11 on C10 axial; hydrogen bond O11-H···O2 1.96 Å, 0.0
2: C1-O2-C3-B4 70°; O2-C3-B4-O5 87°; C3-B4-O5-H16 -176°; C3-B4-O6-H17 179°; C9-C10-O11-H25 -59°; O2 on C3 axial; B4 on C3 equatorial; O11 on C10 axial, 16.7